Calculated positions (Å), relaxed molecules. Atoms in the order of the SMILES, hydrogens last

## C=CC/C=C/c1cccc(C(C)=O)c1

| atom | x (Å) | y (Å) | z (Å) |
| --- | --- | --- | --- |
| C1 | -1.405 | 3.806 | 3.960 |
| C2 | -1.603 | 2.703 | 3.241 |
| C3 | -1.831 | 2.692 | 1.757 |
| C4 | -0.748 | 1.942 | 1.039 |
| C5 | -0.960 | 0.835 | 0.319 |
| C6 | 0.058 | 0.048 | -0.389 |
| C7 | 1.379 | 0.490 | -0.558 |
| C8 | 2.310 | -0.295 | -1.218 |
| C9 | 1.946 | -1.537 | -1.731 |
| C10 | 0.637 | -1.988 | -1.585 |
| C11 | 0.184 | -3.306 | -2.128 |
| C12 | 1.196 | -4.184 | -2.821 |
| O13 | -0.972 | -3.659 | -2.011 |
| C14 | -0.294 | -1.191 | -0.917 |
| H15 | -1.413 | 4.784 | 3.497 |
| H16 | -1.237 | 3.762 | 5.027 |
| H17 | -1.585 | 1.735 | 3.728 |
| H18 | -2.794 | 2.229 | 1.530 |
| H19 | -1.869 | 3.723 | 1.399 |
| H20 | 0.257 | 2.334 | 1.158 |
| H21 | -1.974 | 0.455 | 0.246 |
| H22 | 1.677 | 1.457 | -0.178 |
| H23 | 3.323 | 0.062 | -1.339 |
| H24 | 2.682 | -2.140 | -2.245 |
| H25 | 2.018 | -4.425 | -2.146 |
| H26 | 0.704 | -5.097 | -3.139 |
| H27 | 1.618 | -3.673 | -3.685 |
| H28 | -1.304 | -1.563 | -0.814 |

Bonds of each atom but hydrogen, with their lengths:
C1: C2 1.331, H15 1.082, H16 1.081
C2: C1 1.331, C3 1.501, H17 1.084
C3: C2 1.501, C4 1.500, H18 1.092, H19 1.092
C4: C3 1.500, C5 1.337, H20 1.085
C5: C4 1.337, C6 1.469, H21 1.085
C6: C5 1.469, C7 1.403, C14 1.392
C7: C6 1.403, C8 1.385, H22 1.081
C8: C7 1.385, C9 1.392, H23 1.081
C9: C8 1.392, C10 1.392, H24 1.081
C10: C9 1.392, C11 1.496, C14 1.396
C11: C10 1.496, C12 1.508, O13 1.214
C12: C11 1.508, H25 1.091, H26 1.085, H27 1.089
O13: C11 1.214
C14: C6 1.392, C10 1.396, H28 1.081

Double bonds: C1=C2, C4=C5, C11=O13
Aromatic bonds: C6:C7, C6:C14, C7:C8, C8:C9, C9:C10, C10:C14

Angles: C1–C2–C3 124°, C2–C3–C4 112°, C3–C4–C5 124°, C4–C5–C6 126°, C5–C6–C7 123°, C5–C6–C14 119°, C7–C6–C14 118°, C6–C7–C8 121°, C7–C8–C9 120°, C8–C9–C10 120°, C9–C10–C11 122°, C9–C10–C14 119°, C11–C10–C14 118°, C10–C11–C12 118°, C10–C11–O13 121°, C12–C11–O13 121°, C6–C14–C10 121°

## [SiH3]NC(=S)NCCl

| atom | x (Å) | y (Å) | z (Å) |
| --- | --- | --- | --- |
| Si1 | -0.440 | -1.863 | -1.490 |
| N2 | -0.051 | -0.414 | -0.573 |
| C3 | -0.268 | -0.365 | 0.761 |
| S4 | -0.926 | -1.651 | 1.577 |
| N5 | 0.099 | 0.778 | 1.412 |
| C6 | 0.770 | 1.869 | 0.825 |
| Cl7 | -0.292 | 2.913 | -0.222 |
| H8 | 0.388 | -2.994 | -1.056 |
| H9 | -1.872 | -2.179 | -1.451 |
| H10 | -0.059 | -1.456 | -2.858 |
| H11 | 0.156 | 0.452 | -1.050 |
| H12 | -0.234 | 0.851 | 2.358 |
| H13 | 1.156 | 2.521 | 1.597 |
| H14 | 1.571 | 1.538 | 0.173 |

Bonds of each atom but hydrogen, with their lengths:
Si1: N2 1.758, H8 1.467, H9 1.467, H10 1.477
N2: Si1 1.758, C3 1.352, H11 1.010
C3: N2 1.352, S4 1.659, N5 1.366
S4: C3 1.659
N5: C3 1.366, C6 1.409, H12 1.006
C6: N5 1.409, Cl7 1.820, H13 1.082, H14 1.085
Cl7: C6 1.820

Double bond: C3=S4

Angles: Si1–N2–C3 121°, N2–C3–S4 121°, N2–C3–N5 117°, S4–C3–N5 121°, C3–N5–C6 125°, N5–C6–Cl7 114°

## C[S@@](=O)/C=N/N

| atom | x (Å) | y (Å) | z (Å) |
| --- | --- | --- | --- |
| C1 | 0.097 | 0.668 | -1.819 |
| S2 | -0.095 | -1.031 | -1.277 |
| O3 | 1.141 | -1.768 | -1.630 |
| C4 | 0.050 | -0.700 | 0.480 |
| N5 | -0.556 | 0.274 | 1.023 |
| N6 | -0.375 | 0.469 | 2.368 |
| H7 | -0.687 | 1.265 | -1.361 |
| H8 | 1.082 | 1.012 | -1.516 |
| H9 | 0.003 | 0.664 | -2.902 |
| H10 | 0.670 | -1.436 | 0.998 |
| H11 | -1.165 | 0.960 | 2.751 |
| H12 | -0.169 | -0.378 | 2.887 |

Bonds of each atom but hydrogen, with their lengths:
C1: S2 1.794, H7 1.087, H8 1.086, H9 1.087
S2: C1 1.794, O3 1.482, C4 1.794
O3: S2 1.482
C4: S2 1.794, N5 1.269, H10 1.093
N5: C4 1.269, N6 1.371
N6: N5 1.371, H11 1.006, H12 1.014

Double bonds: S2=O3, C4=N5

Angles: C1–S2–O3 108°, C1–S2–C4 96°, O3–S2–C4 105°, S2–C4–N5 121°, C4–N5–N6 118°

## CC(=O)CCNC(=O)[C@@H](C)N

| atom | x (Å) | y (Å) | z (Å) |
| --- | --- | --- | --- |
| C1 | 0.339 | -0.506 | -3.508 |
| C2 | 0.800 | -0.808 | -2.108 |
| O3 | 1.875 | -0.425 | -1.692 |
| C4 | -0.139 | -1.621 | -1.247 |
| C5 | 0.433 | -1.925 | 0.128 |
| N6 | 0.656 | -0.723 | 0.904 |
| C7 | -0.376 | -0.087 | 1.509 |
| O8 | -1.493 | -0.574 | 1.596 |
| C9 | -0.063 | 1.308 | 2.046 |
| C10 | -0.326 | 2.316 | 0.932 |
| N11 | -0.861 | 1.655 | 3.210 |
| H12 | 0.256 | -1.437 | -4.071 |
| H13 | -0.652 | -0.053 | -3.489 |
| H14 | 1.046 | 0.156 | -3.999 |
| H15 | -1.080 | -1.074 | -1.143 |
| H16 | -0.384 | -2.545 | -1.780 |
| H17 | -0.261 | -2.552 | 0.682 |
| H18 | 1.383 | -2.447 | 0.035 |
| H19 | 1.483 | -0.193 | 0.686 |
| H20 | 0.990 | 1.352 | 2.329 |
| H21 | 0.262 | 2.089 | 0.043 |
| H22 | -0.078 | 3.317 | 1.277 |
| H23 | -1.383 | 2.294 | 0.662 |
| H24 | -1.826 | 1.418 | 3.006 |
| H25 | -0.600 | 1.064 | 3.990 |

Bonds of each atom but hydrogen, with their lengths:
C1: C2 1.505, H12 1.091, H13 1.090, H14 1.086
C2: C1 1.505, O3 1.215, C4 1.511
O3: C2 1.215
C4: C2 1.511, C5 1.520, H15 1.093, H16 1.094
C5: C4 1.520, N6 1.448, H17 1.087, H18 1.088
N6: C5 1.448, C7 1.355, H19 1.006
C7: N6 1.355, O8 1.222, C9 1.527
O8: C7 1.222
C9: C7 1.527, C10 1.525, N11 1.453, H20 1.091
C10: C9 1.525, H21 1.090, H22 1.087, H23 1.091
N11: C9 1.453, H24 1.014, H25 1.013

Double bonds: C2=O3, C7=O8

Angles: C1–C2–O3 122°, C1–C2–C4 117°, O3–C2–C4 122°, C2–C4–C5 113°, C4–C5–N6 112°, C5–N6–C7 121°, N6–C7–O8 123°, N6–C7–C9 115°, O8–C7–C9 122°, C7–C9–C10 108°, C7–C9–N11 113°, C10–C9–N11 109°

## C/N=N/COC(C)=O

| atom | x (Å) | y (Å) | z (Å) |
| --- | --- | --- | --- |
| C1 | 2.086 | 1.085 | 2.198 |
| N2 | 1.391 | -0.095 | 1.700 |
| N3 | 0.339 | 0.185 | 1.111 |
| C4 | -0.343 | -1.027 | 0.648 |
| O5 | -1.291 | -0.677 | -0.340 |
| C6 | -0.761 | -0.382 | -1.552 |
| C7 | -1.832 | 0.040 | -2.509 |
| O8 | 0.414 | -0.458 | -1.791 |
| H9 | 2.194 | 0.979 | 3.276 |
| H10 | 3.083 | 1.088 | 1.763 |
| H11 | 1.551 | 2.000 | 1.949 |
| H12 | -0.917 | -1.436 | 1.474 |
| H13 | 0.379 | -1.746 | 0.267 |
| H14 | -1.405 | 0.156 | -3.499 |
| H15 | -2.255 | 0.985 | -2.174 |
| H16 | -2.632 | -0.696 | -2.521 |

Bonds of each atom but hydrogen, with their lengths:
C1: N2 1.457, H9 1.089, H10 1.088, H11 1.089
N2: C1 1.457, N3 1.238
N3: N2 1.238, C4 1.466
C4: N3 1.466, O5 1.413, H12 1.086, H13 1.088
O5: C4 1.413, C6 1.355
C6: O5 1.355, C7 1.497, O8 1.201
C7: C6 1.497, H14 1.084, H15 1.088, H16 1.087
O8: C6 1.201

Double bonds: N2=N3, C6=O8

Angles: C1–N2–N3 113°, N2–N3–C4 111°, N3–C4–O5 109°, C4–O5–C6 115°, O5–C6–C7 111°, O5–C6–O8 123°, C7–C6–O8 126°

## O=C(O)C[C@@H](Cl)CCO

| atom | x (Å) | y (Å) | z (Å) |
| --- | --- | --- | --- |
| O1 | 0.391 | -1.890 | 0.720 |
| C2 | -0.264 | -1.702 | -0.277 |
| O3 | -1.260 | -2.520 | -0.643 |
| C4 | -0.056 | -0.601 | -1.280 |
| C5 | 0.848 | 0.514 | -0.776 |
| Cl6 | 1.564 | 1.331 | -2.209 |
| C7 | 0.144 | 1.567 | 0.065 |
| C8 | -0.450 | 1.038 | 1.364 |
| O9 | 0.525 | 0.525 | 2.245 |
| H10 | -1.301 | -3.223 | 0.018 |
| H11 | 0.393 | -1.077 | -2.153 |
| H12 | -1.024 | -0.217 | -1.600 |
| H13 | 1.691 | 0.091 | -0.235 |
| H14 | 0.864 | 2.348 | 0.308 |
| H15 | -0.647 | 2.021 | -0.537 |
| H16 | -0.934 | 1.866 | 1.880 |
| H17 | -1.228 | 0.294 | 1.163 |
| H18 | 0.741 | -0.365 | 1.947 |

Bonds of each atom but hydrogen, with their lengths:
O1: C2 1.208
C2: O1 1.208, O3 1.340, C4 1.504
O3: C2 1.340, H10 0.966
C4: C2 1.504, C5 1.521, H11 1.091, H12 1.089
C5: C4 1.521, Cl6 1.798, C7 1.520, H13 1.087
Cl6: C5 1.798
C7: C5 1.520, C8 1.523, H14 1.090, H15 1.093
C8: C7 1.523, O9 1.411, H16 1.089, H17 1.095
O9: C8 1.411, H18 0.963

Double bond: O1=C2

Angles: O1–C2–O3 122°, O1–C2–C4 126°, O3–C2–C4 112°, C2–C4–C5 113°, C4–C5–Cl6 108°, C4–C5–C7 115°, Cl6–C5–C7 108°, C5–C7–C8 114°, C7–C8–O9 113°

## COC(=O)C(=S)CCO

| atom | x (Å) | y (Å) | z (Å) |
| --- | --- | --- | --- |
| C1 | -0.057 | 0.813 | 3.041 |
| O2 | -0.561 | 1.084 | 1.722 |
| C3 | -0.269 | 0.160 | 0.822 |
| O4 | 0.388 | -0.833 | 1.045 |
| C5 | -0.842 | 0.446 | -0.537 |
| S6 | -2.445 | 0.598 | -0.693 |
| C7 | 0.120 | 0.426 | -1.689 |
| C8 | 0.350 | -0.988 | -2.252 |
| O9 | 1.231 | -1.770 | -1.488 |
| H10 | -0.352 | 1.666 | 3.639 |
| H11 | -0.499 | -0.102 | 3.424 |
| H12 | 1.025 | 0.711 | 3.015 |
| H13 | 1.086 | 0.838 | -1.393 |
| H14 | -0.309 | 1.041 | -2.479 |
| H15 | -0.623 | -1.474 | -2.378 |
| H16 | 0.805 | -0.886 | -3.235 |
| H17 | 0.953 | -1.731 | -0.564 |

Bonds of each atom but hydrogen, with their lengths:
C1: O2 1.438, H10 1.083, H11 1.086, H12 1.087
O2: C1 1.438, C3 1.323
C3: O2 1.323, O4 1.211, C5 1.502
O4: C3 1.211
C5: C3 1.502, S6 1.618, C7 1.501
S6: C5 1.618
C7: C5 1.501, C8 1.539, H13 1.091, H14 1.089
C8: C7 1.539, O9 1.404, H15 1.095, H16 1.088
O9: C8 1.404, H17 0.966

Double bonds: C3=O4, C5=S6

Angles: C1–O2–C3 115°, O2–C3–O4 125°, O2–C3–C5 113°, O4–C3–C5 122°, C3–C5–S6 119°, C3–C5–C7 117°, S6–C5–C7 124°, C5–C7–C8 113°, C7–C8–O9 114°

## CC#CCN(C)/C=C\Br

| atom | x (Å) | y (Å) | z (Å) |
| --- | --- | --- | --- |
| C1 | -1.237 | 1.097 | -2.921 |
| C2 | -1.126 | 0.767 | -1.504 |
| C3 | -1.032 | 0.516 | -0.328 |
| C4 | -0.864 | 0.187 | 1.094 |
| N5 | 0.245 | -0.720 | 1.351 |
| C6 | -0.001 | -2.066 | 0.856 |
| C7 | 1.549 | -0.288 | 1.214 |
| C8 | 2.136 | 0.916 | 1.185 |
| Br9 | 1.356 | 2.631 | 1.281 |
| H10 | -0.732 | 2.038 | -3.135 |
| H11 | -2.280 | 1.195 | -3.214 |
| H12 | -0.783 | 0.320 | -3.533 |
| H13 | -1.766 | -0.298 | 1.467 |
| H14 | -0.722 | 1.097 | 1.669 |
| H15 | 0.801 | -2.725 | 1.180 |
| H16 | -0.073 | -2.099 | -0.236 |
| H17 | -0.936 | -2.432 | 1.276 |
| H18 | 2.253 | -1.110 | 1.164 |
| H19 | 3.210 | 0.969 | 1.132 |

Bonds of each atom but hydrogen, with their lengths:
C1: C2 1.459, H10 1.089, H11 1.088, H12 1.088
C2: C1 1.459, C3 1.206
C3: C2 1.206, C4 1.469
C4: C3 1.469, N5 1.456, H13 1.090, H14 1.086
N5: C4 1.456, C6 1.455, C7 1.381
C6: N5 1.455, H15 1.087, H16 1.095, H17 1.088
C7: N5 1.381, C8 1.340, H18 1.083
C8: C7 1.340, Br9 1.886, H19 1.077
Br9: C8 1.886

Double bond: C7=C8
Triple bond: C2#C3

Angles: C1–C2–C3 179°, C2–C3–C4 178°, C3–C4–N5 113°, C4–N5–C6 113°, C4–N5–C7 120°, C6–N5–C7 115°, N5–C7–C8 134°, C7–C8–Br9 129°